# Enthalpies of isomers, computed (gas phase, 298.15 K, ±1.3 kJ/mol)

## C6H12N2O

isomer: relative enthalpy (kJ/mol)
CCN1C[C@@H](N)CC1=O: 0
N[C@@H]1CC[C@H]1C/C=N\O: 266

## C7H11F3N2O

FC(F)(F)O[C@@]12CCNC[C@@H]1NC2: 0
FC(F)(F)O[C@@]12CCNC[C@H]1NC2: 55